Conformers, computed (isolated molecules, atoms numbered as in the SMILES, hydrogens last, from a machine-learned potential, ±0.4 kJ/mol):

C=C[C@@H]1[C@@H]2NCC[C@@H]2CCC[C@H]1C(=O)CC(C)C

conformer  shape                                                                                 relative energy (kJ/mol)
1          C1-C2-C3-C4 -121°; C11-C12-C13-O14 59°; C12-C13-C15-C16 -177°; C13-C15-C16-C17 -166°  0.00
2          C1-C2-C3-C4 -119°; C11-C12-C13-O14 63°; C12-C13-C15-C16 173°; C13-C15-C16-C17 166°    0.76
3          C1-C2-C3-C4 -121°; C11-C12-C13-O14 86°; C12-C13-C15-C16 179°; C13-C15-C16-C17 72°     3.61
4          C1-C2-C3-C4 -129°; C11-C12-C13-O14 56°; C12-C13-C15-C16 72°; C13-C15-C16-C17 66°      6.85
5          C1-C2-C3-C4 -106°; C11-C12-C13-O14 -127°; C12-C13-C15-C16 172°; C13-C15-C16-C17 66°   9.00

C=C[C@@H]1[C@@H]2NCC[C@H]2CCC[C@@H]1C(=O)CC(C)C

conformer  shape                                                                                 relative energy (kJ/mol)
1          C1-C2-C3-C4 -101°; C11-C12-C13-O14 -23°; C12-C13-C15-C16 171°; C13-C15-C16-C17 167°   0.00
2          C1-C2-C3-C4 -114°; C11-C12-C13-O14 -26°; C12-C13-C15-C16 160°; C13-C15-C16-C17 -68°   0.65
3          C1-C2-C3-C4 114°; C11-C12-C13-O14 -1°; C12-C13-C15-C16 175°; C13-C15-C16-C17 167°     6.35
4          C1-C2-C3-C4 -121°; C11-C12-C13-O14 -88°; C12-C13-C15-C16 83°; C13-C15-C16-C17 68°     7.23
5          C1-C2-C3-C4 -120°; C11-C12-C13-O14 -84°; C12-C13-C15-C16 -180°; C13-C15-C16-C17 165°  7.32

Cc1ccc2c([C@@H](C(C)C)[Si](C)(C)C)c[nH]c2c1C

conformer  shape                                                    relative energy (kJ/mol)
1          C5-C6-C7-C8 134°; C6-C7-C8-C9 -60°; C6-C7-Si11-C12 156°  0.00
2          C5-C6-C7-C8 -59°; C6-C7-C8-C9 -53°; C6-C7-Si11-C12 146°  0.18
3          C5-C6-C7-C8 -58°; C6-C7-C8-C9 -50°; C6-C7-Si11-C12 143°  0.70
4          C5-C6-C7-C8 105°; C6-C7-C8-C9 68°; C6-C7-Si11-C12 -175°  1.13
5          C5-C6-C7-C8 114°; C6-C7-C8-C9 83°; C6-C7-Si11-C12 60°    8.18